Distorted molecules, computed positions (bohr) and forces (hartree/bohr, ±0.00018). Atoms in the order of the SMILES, hydrogens last

C#C/N=C/C=C/OC:

Energy above the relaxed shape: 0.0109 hartree

atom,x (bohr),y (bohr),z (bohr),Fx (hartree/bohr),Fy (hartree/bohr),Fz (hartree/bohr)
C1,4.143,-7.327,-1.276,-0.0004,0.0007,0.0001
C2,2.642,-5.642,-0.918,0.0005,-0.0011,-0.0002
N3,0.820,-3.923,-0.516,0.0002,-0.0007,0.0000
C4,1.465,-1.580,-0.348,-0.0026,-0.0016,0.0001
C5,-0.393,0.356,0.085,0.0328,0.0308,-0.0008
C6,0.512,2.823,0.235,-0.1311,-0.0462,0.0111
O7,-1.085,4.820,0.641,0.0250,-0.0011,-0.0032
C8,-3.718,4.373,0.916,0.0058,-0.0063,-0.0009
H9,5.478,-8.788,-1.592,0.0000,0.0000,0.0000
H10,3.437,-1.002,-0.530,0.0001,-0.0002,0.0000
H11,-2.337,-0.232,0.261,-0.0001,0.0046,0.0005
H12,2.325,3.296,0.063,0.0695,0.0210,-0.0063
H13,-4.574,6.209,1.218,0.0008,0.0004,0.0000
H14,-4.487,3.507,-0.787,-0.0003,-0.0003,-0.0003
H15,-4.078,3.150,2.535,-0.0003,0.0000,-0.0001

COC(=C=O)CCCl:

Energy above the relaxed shape: 0.1105 hartree

atom,x (bohr),y (bohr),z (bohr),Fx (hartree/bohr),Fy (hartree/bohr),Fz (hartree/bohr)
C1,-3.791,0.896,0.751,-0.1392,-0.0695,0.0800
O2,-1.754,2.009,-0.002,0.0832,0.0233,-0.0196
C3,0.392,0.765,1.096,-0.0032,0.0209,-0.0107
C4,1.489,2.102,2.940,0.0620,0.0651,0.0808
O5,2.582,3.449,4.632,-0.0684,-0.0836,-0.1010
C6,1.305,-1.560,-0.351,0.0869,0.0451,0.1485
C7,2.243,-0.950,-2.730,0.0460,0.0901,-0.0481
Cl8,3.091,-3.560,-4.214,0.0249,-0.0597,-0.0412
H9,-5.662,1.427,-0.107,0.0265,0.0158,-0.0018
H10,-4.070,-1.222,0.569,0.0237,0.0128,-0.0078
H11,-4.201,1.046,2.952,0.0109,0.0062,-0.0370
H12,0.101,-3.004,-0.017,-0.0388,-0.0488,-0.0045
H13,3.398,-2.169,0.997,-0.0642,0.0106,-0.0364
H14,3.930,0.515,-2.679,-0.0289,-0.0332,0.0070
H15,0.987,0.079,-3.913,-0.0216,0.0048,-0.0081